Tautomeric equilibria (computed, isolated molecules, 298.15 K, machine-learned potential, ±0.6 kcal/mol):

tautomer A: tautomer B; ΔH (A to B) (kcal/mol); ΔG (A to B) (kcal/mol)
ON=C(CC1CCC1)c1ccncc1: O=NC(CC1CCC1)c1ccncc1; 17.8; 17.0
ON=C(CC1CCC1)c1ccncc1: O=NC(CC1CCC1)=C1C=CNC=C1; 23.7; 23.7